**Calculated acidities of CN(C)C1CCC(=O)C(C2CC2)C1 (gas phase, 298.15 K, machine-learned potential, ±2 kJ/mol)**

{"ion_formed": "CN(C)C1CCC(=O)[C-](C2CC2)C1", "atom": "C", "deprotonation_enthalpy_kj_per_mol": 1525}
{"ion_formed": "CN(C)C1C[CH-]C(=O)C(C2CC2)C1", "atom": "C", "deprotonation_enthalpy_kj_per_mol": 1532}